# Deprotonation enthalpies (calculated, isolated molecules, 298.15 K, ±0.5 kcal/mol)

## C1CC2NCOC2CO1

{"ion_formed": "C1CC2[N-]COC2CO1", "atom": "N", "deprotonation_enthalpy_kcal_per_mol": 375.0}

## C1CC2NCOC2N1

{"ion_formed": "C1CC2[N-]COC2N1", "atom": "N", "deprotonation_enthalpy_kcal_per_mol": 379.0}